Chain link cut from gallium nitride, Ga15N15, heated, 1.5 ps at each temperature, calculated:

| temperature (K) | bonds left from before heating | pieces | outcome |
| --- | --- | --- | --- |
| 300 | 100% | 1 | bends but holds |
| 700 | 95% | 1 | bends but holds |
| 1100 | 95% | 1 | bends but holds |
| 1600 | 92% | 1 | bends but holds |
| 2200 | 92% | 1 | bends but holds |

* * *

Heart cut from germanium, Ge43H38, heated, 1.5 ps at each temperature:

| temperature (K) | bonds left from before heating | pieces | outcome |
| --- | --- | --- | --- |
| 300 | 100% | 1 | holds its shape |
| 700 | 100% | 1 | holds its shape |
| 1100 | 100% | 1 | holds its shape |
| 1600 | 100% | 1 | holds its shape |
| 2200 | 96% | 1 | holds its shape |

* * *

Wagon cut from silicon carbide, C10H30Si11, heated, 1.5 ps at each temperature:

temperature (K)  bonds left from before heating  pieces  outcome
300              100%                            1       holds its shape
700              100%                            1       holds its shape
1100             100%                            1       holds its shape
1600             100%                            1       holds its shape
2200             100%                            1       holds its shape

Relaxed (Å):
Si (-6.68, -4.38, -2.23); Si (-6.78, -1.90, -0.16); Si (-6.61, -0.20, -1.84); Si (-6.57, 4.19, -2.24); C (-5.45, -5.27, -3.35); C (-5.80, -3.27, -1.00); C (-5.62, -1.16, -3.14); C (-5.55, -1.13, 1.05); C (-5.29, 0.89, -1.04); C (-5.50, 3.03, -3.24); C (-5.48, 5.30, -1.20); Si (-4.22, -6.21, -2.29); Si (-4.17, -4.14, -4.14); Si (-4.50, -4.22, -0.06); Si (-4.57, -2.16, -1.94); Si (-4.31, -0.50, -0.23); Si (-4.34, 2.01, -2.18); Si (-4.26, 4.37, -0.12); C (-3.38, -4.71, -1.51); C (-3.38, -3.50, -2.56); C (-3.27, 3.19, -1.18); H (-7.62, -3.57, -3.04); H (-7.49, -5.40, -1.52); H (-8.09, -2.30, 0.40); H (-7.79, 0.53, -2.35); H (-7.43, 5.00, -3.12); H (-7.44, 3.40, -1.35); H (-5.99, -5.90, -4.06); H (-6.26, -1.79, -3.77); H (-5.04, -0.50, -3.79); H (-5.98, -0.27, 1.57); H (-5.16, -1.83, 1.78); H (-5.74, 1.50, -0.24); H (-6.13, 2.37, -3.84); H (-4.90, 3.63, -3.94); H (-6.10, 5.95, -0.58); H (-4.91, 5.96, -1.87); H (-3.31, -7.04, -3.10); H (-4.85, -7.08, -1.27); H (-3.21, -4.95, -4.93); H (-4.71, -3.10, -5.03); H (-3.76, -3.33, 0.87); H (-5.00, -5.38, 0.71); H (-2.97, -0.12, 0.28); H (-3.47, 1.18, -3.04); H (-3.37, 5.31, 0.58); H (-5.01, 3.61, 0.90); H (-2.37, -4.92, -1.17); H (-2.36, -3.13, -2.72); H (-2.59, 2.62, -0.55); H (-2.66, 3.77, -1.87)